# Calculated bond lengths and angles (gas phase, atoms numbered as in the SMILES, hydrogens last)

## O=C(Nc1ccc[nH]1)[C@]12CCCC[C@H]1CCCCOC2

bond	length (Å)
O1=C2	1.227
C2-N3	1.356
N3-C4	1.396
C4:C5	1.375
C5:C6	1.423
C6:C7	1.372
C7:N8	1.373
C2-C9	1.537
C9-C10	1.536
C10-C11	1.528
C11-C12	1.523
C12-C13	1.524
C13-C14	1.533
C14-C15	1.542
C15-C16	1.538
C16-C17	1.530
C17-C18	1.522
C18-O19	1.418
O19-C20	1.420
N8:C4	1.360
C14-C9	1.553
C20-C9	1.532
N3-H21	1.010
C5-H22	1.076
C6-H23	1.076
C7-H24	1.074
N8-H25	1.007
C10-H26	1.094
C10-H27	1.091
C11-H28	1.091
C11-H29	1.088
C12-H30	1.091
C12-H31	1.094
C13-H32	1.094
C13-H33	1.092
C14-H34	1.091
C15-H35	1.094
C15-H36	1.092
C16-H37	1.094
C16-H38	1.091
C17-H39	1.092
C17-H40	1.092
C18-H41	1.095
C18-H42	1.089
C20-H43	1.094
C20-H44	1.090

angle	value (degrees)
O1-C2-N3	122.5
O1-C2-C9	123.0
N3-C2-C9	114.5
C2-N3-C4	125.6
N3-C4-C5	128.8
N3-C4-N8	122.2
C5-C4-N8	109.0
C4-C5-C6	106.3
C5-C6-C7	107.7
C6-C7-N8	107.9
C7-N8-C4	109.1
C2-C9-C10	109.5
C2-C9-C14	109.2
C2-C9-C20	108.6

## O=C(Nc1ccc[nH]1)[C@H]1C[C@H]2CCc3ccncc3C[C@H]2N1

bond	length (Å)
O1=C2	1.228
C2-N3	1.347
N3-C4	1.394
C4:C5	1.375
C5:C6	1.423
C6:C7	1.372
C7:N8	1.372
C2-C9	1.521
C9-C10	1.541
C10-C11	1.528
C11-C12	1.527
C12-C13	1.532
C13-C14	1.500
C14:C15	1.390
C15:C16	1.389
C16:N17	1.333
N17:C18	1.335
C18:C19	1.393
C19-C20	1.501
C20-C21	1.532
C21-N22	1.478
N8:C4	1.361
N22-C9	1.478
C21-C11	1.540
C19:C14	1.398
N3-H23	1.011
C5-H24	1.076
C6-H25	1.075
C7-H26	1.074
N8-H27	1.007
C9-H28	1.091
C10-H29	1.090
C10-H30	1.087
C11-H31	1.096
C12-H32	1.092
C12-H33	1.092
C13-H34	1.090
C13-H35	1.093
C15-H36	1.082
C16-H37	1.082
C18-H38	1.085
C20-H39	1.094
C20-H40	1.090
C21-H41	1.091
N22-H42	1.010

angle	value (degrees)
O1-C2-N3	124.8
O1-C2-C9	120.7
N3-C2-C9	114.5
C2-N3-C4	125.8
N3-C4-C5	129.5
N3-C4-N8	121.4
C5-C4-N8	109.1
C4-C5-C6	106.2
C5-C6-C7	107.7
C6-C7-N8	108.0
C7-N8-C4	109.0
C2-C9-C10	111.1
C2-C9-N22	113.0
C10-C9-N22	106.9

## O=C(Nc1ccc[nH]1)[C@H]1C[C@H]2CCc3ccncc3C[C@@H]2N1

bond	length (Å)
O1=C2	1.227
C2-N3	1.347
N3-C4	1.394
C4:C5	1.375
C5:C6	1.423
C6:C7	1.372
C7:N8	1.372
C2-C9	1.521
C9-C10	1.548
C10-C11	1.524
C11-C12	1.517
C12-C13	1.534
C13-C14	1.506
C14:C15	1.392
C15:C16	1.389
C16:N17	1.333
N17:C18	1.334
C18:C19	1.394
C19-C20	1.504
C20-C21	1.520
C21-N22	1.472
N8:C4	1.361
N22-C9	1.477
C21-C11	1.527
C19:C14	1.402
N3-H23	1.011
C5-H24	1.076
C6-H25	1.075
C7-H26	1.074
N8-H27	1.008
C9-H28	1.090
C10-H29	1.087
C10-H30	1.092
C11-H31	1.098
C12-H32	1.094
C12-H33	1.092
C13-H34	1.090
C13-H35	1.095
C15-H36	1.082
C16-H37	1.082
C18-H38	1.085
C20-H39	1.096
C20-H40	1.091
C21-H41	1.097
N22-H42	1.012

angle	value (degrees)
O1-C2-N3	124.8
O1-C2-C9	120.6
N3-C2-C9	114.5
C2-N3-C4	125.7
N3-C4-C5	129.5
N3-C4-N8	121.4
C5-C4-N8	109.1
C4-C5-C6	106.2
C5-C6-C7	107.7
C6-C7-N8	108.0
C7-N8-C4	109.0
C2-C9-C10	110.4
C2-C9-N22	112.7
C10-C9-N22	106.9

## O=C(Nc1ccc[nH]1)[C@H]1C[C@@H]2CCc3ccncc3C[C@H]2N1

bond	length (Å)
O1=C2	1.228
C2-N3	1.347
N3-C4	1.394
C4:C5	1.375
C5:C6	1.423
C6:C7	1.372
C7:N8	1.372
C2-C9	1.526
C9-C10	1.538
C10-C11	1.524
C11-C12	1.516
C12-C13	1.534
C13-C14	1.505
C14:C15	1.392
C15:C16	1.389
C16:N17	1.333
N17:C18	1.334
C18:C19	1.394
C19-C20	1.504
C20-C21	1.523
C21-N22	1.471
N8:C4	1.361
N22-C9	1.475
C21-C11	1.522
C19:C14	1.401
N3-H23	1.011
C5-H24	1.076
C6-H25	1.076
C7-H26	1.074
N8-H27	1.008
C9-H28	1.091
C10-H29	1.092
C10-H30	1.087
C11-H31	1.097
C12-H32	1.092
C12-H33	1.094
C13-H34	1.094
C13-H35	1.090
C15-H36	1.082
C16-H37	1.082
C18-H38	1.085
C20-H39	1.094
C20-H40	1.091
C21-H41	1.100
N22-H42	1.010

angle	value (degrees)
O1-C2-N3	124.7
O1-C2-C9	120.6
N3-C2-C9	114.7
C2-N3-C4	125.8
N3-C4-C5	129.5
N3-C4-N8	121.4
C5-C4-N8	109.1
C4-C5-C6	106.2
C5-C6-C7	107.7
C6-C7-N8	108.0
C7-N8-C4	109.0
C2-C9-C10	110.3
C2-C9-N22	112.4
C10-C9-N22	105.2

## O=C(Nc1ccc[nH]1)[C@H]1C[C@@H]2CCc3ccncc3C[C@@H]2N1

bond	length (Å)
O1=C2	1.227
C2-N3	1.347
N3-C4	1.394
C4:C5	1.375
C5:C6	1.423
C6:C7	1.372
C7:N8	1.372
C2-C9	1.521
C9-C10	1.552
C10-C11	1.530
C11-C12	1.528
C12-C13	1.533
C13-C14	1.501
C14:C15	1.390
C15:C16	1.390
C16:N17	1.333
N17:C18	1.335
C18:C19	1.393
C19-C20	1.502
C20-C21	1.525
C21-N22	1.470
N8:C4	1.360
N22-C9	1.473
C21-C11	1.535
C19:C14	1.399
N3-H23	1.011
C5-H24	1.076
C6-H25	1.076
C7-H26	1.074
N8-H27	1.008
C9-H28	1.091
C10-H29	1.090
C10-H30	1.088
C11-H31	1.093
C12-H32	1.092
C12-H33	1.094
C13-H34	1.090
C13-H35	1.094
C15-H36	1.082
C16-H37	1.082
C18-H38	1.084
C20-H39	1.093
C20-H40	1.091
C21-H41	1.096
N22-H42	1.013

angle	value (degrees)
O1-C2-N3	124.8
O1-C2-C9	120.8
N3-C2-C9	114.4
C2-N3-C4	125.7
N3-C4-C5	129.5
N3-C4-N8	121.3
C5-C4-N8	109.1
C4-C5-C6	106.2
C5-C6-C7	107.7
C6-C7-N8	108.0
C7-N8-C4	109.0
C2-C9-C10	110.0
C2-C9-N22	112.8
C10-C9-N22	106.8

## O=C(Nc1ccc[nH]1)C1CCCC1

bond	length (Å)
O1=C2	1.226
C2-N3	1.359
N3-C4	1.398
C4:C5	1.375
C5:C6	1.423
C6:C7	1.372
C7:N8	1.372
C2-C9	1.510
C9-C10	1.544
C10-C11	1.527
C11-C12	1.525
C12-C13	1.531
N8:C4	1.359
C13-C9	1.556
N3-H14	1.004
C5-H15	1.076
C6-H16	1.075
C7-H17	1.074
N8-H18	1.007
C9-H19	1.091
C10-H20	1.090
C10-H21	1.089
C11-H22	1.089
C11-H23	1.093
C12-H24	1.091
C12-H25	1.089
C13-H26	1.090
C13-H27	1.088

angle	value (degrees)
O1-C2-N3	122.6
O1-C2-C9	121.9
N3-C2-C9	115.5
C2-N3-C4	125.9
N3-C4-C5	129.1
N3-C4-N8	121.7
C5-C4-N8	109.2
C4-C5-C6	106.2
C5-C6-C7	107.7
C6-C7-N8	108.0
C7-N8-C4	109.0
C2-C9-C10	111.3
C2-C9-C13	110.5
C10-C9-C13	105.3